Conformers, calculated (isolated molecules, atoms numbered as in the SMILES, hydrogens last, ±0.1 kcal/mol)

O=CC[C@H](F)OC(F)(F)F:

conformer,shape,relative energy (kcal/mol)
1,O1-C2-C3-C4 11°; C2-C3-C4-F5 -168°; C3-C4-O6-C7 -156°; C4-O6-C7-F8 -58°,0.00
2,O1-C2-C3-C4 -123°; C2-C3-C4-F5 -58°; C3-C4-O6-C7 -154°; C4-O6-C7-F8 64°,1.10
3,O1-C2-C3-C4 145°; C2-C3-C4-F5 63°; C3-C4-O6-C7 -155°; C4-O6-C7-F8 -57°,1.11
4,O1-C2-C3-C4 -147°; C2-C3-C4-F5 57°; C3-C4-O6-C7 -154°; C4-O6-C7-F8 65°,1.25
5,O1-C2-C3-C4 -149°; C2-C3-C4-F5 -178°; C3-C4-O6-C7 -154°; C4-O6-C7-F8 64°,1.45

O=CC[C@H](F)S:

conformer,shape,relative energy (kcal/mol)
1,O1-C2-C3-C4 -17°; C2-C3-C4-F5 -70°; C3-C4-S6-H11 -170°,0.00
2,O1-C2-C3-C4 12°; C2-C3-C4-F5 -157°; C3-C4-S6-H11 -162°,0.25
3,O1-C2-C3-C4 13°; C2-C3-C4-F5 -161°; C3-C4-S6-H11 53°,0.38
4,O1-C2-C3-C4 8°; C2-C3-C4-F5 64°; C3-C4-S6-H11 54°,0.50
5,O1-C2-C3-C4 -120°; C2-C3-C4-F5 -58°; C3-C4-S6-H11 -167°,0.65

O=[N+]([O-])[C@H](F)COC(F)(F)F:

conformer,shape,relative energy (kcal/mol)
1,O1-N2-C4-F5 -176°; N2-C4-C6-O7 57°; C4-C6-O7-C8 178°; C6-O7-C8-F9 179°,0.00
2,O1-N2-C4-F5 14°; N2-C4-C6-O7 -169°; C4-C6-O7-C8 -165°; C6-O7-C8-F9 65°,0.16
3,O1-N2-C4-F5 -170°; N2-C4-C6-O7 -177°; C4-C6-O7-C8 99°; C6-O7-C8-F9 63°,0.27
4,O1-N2-C4-F5 -127°; N2-C4-C6-O7 -64°; C4-C6-O7-C8 173°; C6-O7-C8-F9 -62°,0.65